## Deprotonation enthalpies, computed (isolated molecules, 298.15 K, ±2 kJ/mol)

### O=C(O)CSCF

ion formed: atom | deprotonation enthalpy (kJ/mol)
O=C([O-])CSCF: O | 1400.1
O=C(O)[CH-]SCF: C | 1469.8

### CC(C)CC(=O)OCCl

CC(C)[CH-]C(=O)OCCl: C | 1501.9

### CC(=O)Nc1cc2nc3nnccc3nc2cn1

CC(=O)[N-]c1cc2nc3nnccc3nc2cn1: N | 1402.2
[CH2-]C(=O)Nc1cc2nc3nnccc3nc2cn1: C | 1485.3

### C=CC1CC(N)OC1=O

C=C[C-]1CC(N)OC1=O: C | 1462.2

### CS(=O)[SiH2]CCF

[CH2-]S(=O)[SiH2]CCF: C | 1514.3

### CCC(Cl)C#N

CC[C-](Cl)C#N: C | 1515.5

### NC(O)(CCCl)C(F)F

NC([O-])(CCCl)C(F)F: O | 1470.6
[NH-]C(O)(CCCl)C(F)F: N | 1529.1

### COCCCCCC(=O)OC

COCCCC[CH-]C(=O)OC: C | 1550.4

### NC(=O)c1nc(-c2ccccc2)co1

[NH-]C(=O)c1nc(-c2ccccc2)co1: N | 1476.7